# Computed effects of one substituent (gas phase, 298.15 K, machine-learned potential, ±0.02 eV)

## Bond dissociation enthalpy

| substituent | molecule | product | bond dissociation enthalpy (eV) |
| --- | --- | --- | --- |
| phenyl | CC(=O)C(N)C(=O)OCc1ccccc1 | CC(=O)C([NH])C(=O)OCc1ccccc1 + [H] | 4.399 |
| nitro | CC(=O)C(N)C(=O)OC[N+](=O)[O-] | CC(=O)C([NH])C(=O)OC[N+](=O)[O-] + [H] | 4.410 |
| isopropyl | CC(=O)C(N)C(=O)OCC(C)C | CC(=O)C([NH])C(=O)OCC(C)C + [H] | 4.449 |
| formyl | CC(=O)C(N)C(=O)OCC=O | CC(=O)C([NH])C(=O)OCC=O + [H] | 4.443 |
| dimethylamino | CC(=O)C(N)C(=O)OCN(C)C | CC(=O)C([NH])C(=O)OCN(C)C + [H] | 4.470 |
| trifluoromethyl | CC(=O)C(N)C(=O)OCC(F)(F)F | CC(=O)C([NH])C(=O)OCC(F)(F)F + [H] | 4.380 |
| chloro | CC(=O)C(N)C(=O)OCCl | CC(=O)C([NH])C(=O)OCCl + [H] | 4.411 |
| H | COC(=O)C(N)C(C)=O | COC(=O)C([NH])C(C)=O + [H] | 4.382 |
| aminomethyl | CC(=O)C(N)C(=O)OCCN | CC(=O)C([NH])C(=O)OCCN + [H] | 4.364 |
| amino | CC(=O)C(N)C(=O)OCN | CC(=O)C([NH])C(=O)OCN + [H] | 4.410 |
| benzyl | CC(=O)C(N)C(=O)OCCc1ccccc1 | CC(=O)C([NH])C(=O)OCCc1ccccc1 + [H] | 4.413 |
| mercapto | CC(=O)C(N)C(=O)OCS | CC(=O)C([NH])C(=O)OCS + [H] | 4.412 |

| substituent | molecule | product | bond dissociation enthalpy (eV) |
| --- | --- | --- | --- |
| cyano | N#CCC(O)CC(=O)OO | N#CC[CH]O + [CH2]C(=O)OO | 3.699 |
| chloro | O=C(CC(O)CCl)OO | [CH2]C(=O)OO + O[CH]CCl | 3.579 |
| ethynyl | C#CCC(O)CC(=O)OO | C#CC[CH]O + [CH2]C(=O)OO | 3.661 |
| cyclopropyl | O=C(CC(O)CC1CC1)OO | [CH2]C(=O)OO + O[CH]CC1CC1 | 3.651 |
| methylthio | CSCC(O)CC(=O)OO | CSC[CH]O + [CH2]C(=O)OO | 3.553 |
| fluoro | O=C(CC(O)CF)OO | [CH2]C(=O)OO + O[CH]CF | 3.594 |
| carbamoyl | NC(=O)CC(O)CC(=O)OO | NC(=O)C[CH]O + [CH2]C(=O)OO | 3.611 |
| H | CC(O)CC(=O)OO | C[CH]O + [CH2]C(=O)OO | 3.679 |

## Deprotonation enthalpy

| substituent | molecule | product | deprotonation enthalpy (eV) |
| --- | --- | --- | --- |
| methoxycarbonyl | COC(=O)CCCCCC#N | COC(=O)[CH-]CCCCC#N | 15.605 |
| carboxy | N#CCCCCCC(=O)O | N#CCCCC[CH-]C(=O)O | 15.654 |
| cyano | N#CCCCCCC#N | N#C[CH-]CCCCC#N | 15.825 |
| methylsulfonyl | CS(=O)(=O)CCCCCC#N | CS(=O)(=O)[CH-]CCCCC#N | 15.655 |
| carbamoyl | N#CCCCCCC(N)=O | N#CCCCC[CH-]C(N)=O | 15.742 |
| acetyl | CC(=O)CCCCCC#N | CC(=O)[CH-]CCCCC#N | 15.328 |
| nitro | N#CCCCCC[N+](=O)[O-] | N#CCCCC[CH-][N+](=O)[O-] | 14.954 |
| formyl | N#CCCCCCC=O | N#CCCCC[CH-]C=O | 15.213 |